Bond dissociation enthalpy by substituent, calculated (gas phase, 298.15 K, ±0.02 eV)

| substituent | molecule | product | bond dissociation enthalpy (eV) |
| --- | --- | --- | --- |
| acetoxy | CC(=O)OC1CCN(CO)CC1 | CC(=O)OC1[CH]CN(CO)CC1 + [H] | 4.274 |
| chloro | OCN1CCC(Cl)CC1 | OCN1C[CH]C(Cl)CC1 + [H] | 4.312 |
| methylsulfonyl | CS(=O)(=O)C1CCN(CO)CC1 | CS(=O)(=O)C1[CH]CN(CO)CC1 + [H] | 4.319 |
| isopropyl | CC(C)C1CCN(CO)CC1 | CC(C)C1[CH]CN(CO)CC1 + [H] | 4.332 |
| carbamoyl | NC(=O)C1CCN(CO)CC1 | NC(=O)C1[CH]CN(CO)CC1 + [H] | 4.344 |
| tert-butyl | CC(C)(C)C1CCN(CO)CC1 | CC(C)(C)C1[CH]CN(CO)CC1 + [H] | 4.345 |
| H | OCN1CCCCC1 | OCN1C[CH]CCC1 + [H] | 4.347 |
| mercapto | OCN1CCC(S)CC1 | OCN1C[CH]C(S)CC1 + [H] | 4.352 |
| dimethylamino | CN(C)C1CCN(CO)CC1 | CN(C)C1[CH]CN(CO)CC1 + [H] | 4.352 |
| phenyl | OCN1CCC(c2ccccc2)CC1 | OCN1C[CH]C(c2ccccc2)CC1 + [H] | 4.355 |
| ethyl | CCC1CCN(CO)CC1 | CCC1[CH]CN(CO)CC1 + [H] | 4.358 |
| formyl | O=CC1CCN(CO)CC1 | O=CC1[CH]CN(CO)CC1 + [H] | 4.360 |
| aminomethyl | NCC1CCN(CO)CC1 | NCC1[CH]CN(CO)CC1 + [H] | 4.361 |
| methylthio | CSC1CCN(CO)CC1 | CSC1[CH]CN(CO)CC1 + [H] | 4.363 |
| hydroxymethyl | OCC1CCN(CO)CC1 | OCC1[CH]CN(CO)CC1 + [H] | 4.363 |
| cyclopropyl | OCN1CCC(C2CC2)CC1 | OCN1C[CH]C(C2CC2)CC1 + [H] | 4.365 |
| methyl | CC1CCN(CO)CC1 | CC1[CH]CN(CO)CC1 + [H] | 4.369 |
| acetyl | CC(=O)C1CCN(CO)CC1 | CC(=O)C1[CH]CN(CO)CC1 + [H] | 4.372 |
| amino | NC1CCN(CO)CC1 | NC1[CH]CN(CO)CC1 + [H] | 4.372 |
| vinyl | C=CC1CCN(CO)CC1 | C=CC1[CH]CN(CO)CC1 + [H] | 4.375 |
| acetamido | CC(=O)NC1CCN(CO)CC1 | CC(=O)NC1[CH]CN(CO)CC1 + [H] | 4.375 |
| methoxy | COC1CCN(CO)CC1 | COC1[CH]CN(CO)CC1 + [H] | 4.376 |
| methoxycarbonyl | COC(=O)C1CCN(CO)CC1 | COC(=O)C1[CH]CN(CO)CC1 + [H] | 4.388 |
| carboxy | O=C(O)C1CCN(CO)CC1 | O=C(O)C1[CH]CN(CO)CC1 + [H] | 4.388 |
| fluoro | OCN1CCC(F)CC1 | OCN1C[CH]C(F)CC1 + [H] | 4.398 |
| trifluoromethyl | OCN1CCC(C(F)(F)F)CC1 | OCN1C[CH]C(C(F)(F)F)CC1 + [H] | 4.401 |
| ethynyl | C#CC1CCN(CO)CC1 | C#CC1[CH]CN(CO)CC1 + [H] | 4.407 |
| cyano | N#CC1CCN(CO)CC1 | N#CC1[CH]CN(CO)CC1 + [H] | 4.416 |
| hydroxy | OCN1CCC(O)CC1 | OCN1C[CH]C(O)CC1 + [H] | 4.418 |
| nitro | O=[N+]([O-])C1CCN(CO)CC1 | O=[N+]([O-])C1[CH]CN(CO)CC1 + [H] | 4.438 |